Calculated bond dissociation enthalpy by substituent (isolated molecules, 298.15 K, ±2 kJ/mol)

| substituent | molecule | product | bond dissociation enthalpy (kJ/mol) |
| --- | --- | --- | --- |
| cyano | N#CCC(O)(O)c1ccc([N+](=O)[O-])cc1 | N#C[CH]C(O)(O)c1ccc([N+](=O)[O-])cc1 + [H] | 401 |
| methoxycarbonyl | COC(=O)CC(O)(O)c1ccc([N+](=O)[O-])cc1 | COC(=O)[CH]C(O)(O)c1ccc([N+](=O)[O-])cc1 + [H] | 415 |
| chloro | O=[N+]([O-])c1ccc(C(O)(O)CCl)cc1 | O=[N+]([O-])c1ccc(C(O)(O)[CH]Cl)cc1 + [H] | 418 |
| carboxymethyl | O=C(O)CCC(O)(O)c1ccc([N+](=O)[O-])cc1 | O=C(O)C[CH]C(O)(O)c1ccc([N+](=O)[O-])cc1 + [H] | 418 |
| allyl | C=CCCC(O)(O)c1ccc([N+](=O)[O-])cc1 | C=CC[CH]C(O)(O)c1ccc([N+](=O)[O-])cc1 + [H] | 419 |
| H | CC(O)(O)c1ccc([N+](=O)[O-])cc1 | [CH2]C(O)(O)c1ccc([N+](=O)[O-])cc1 + [H] | 432 |

| substituent | molecule | product | bond dissociation enthalpy (kJ/mol) |
| --- | --- | --- | --- |
| aminomethyl | CC(CCN)OP(=O)(O)O | [CH3] + NCC[CH]OP(=O)(O)O | 376 |
| acetyl | CC(=O)CC(C)OP(=O)(O)O | CC(=O)C[CH]OP(=O)(O)O + [CH3] | 379 |
| H | CC(C)OP(=O)(O)O | [CH3] + C[CH]OP(=O)(O)O | 379 |
| trifluoromethyl | CC(CC(F)(F)F)OP(=O)(O)O | [CH3] + O=P(O)(O)O[CH]CC(F)(F)F | 379 |
| methoxycarbonyl | COC(=O)CC(C)OP(=O)(O)O | COC(=O)C[CH]OP(=O)(O)O + [CH3] | 381 |
| carboxy | CC(CC(=O)O)OP(=O)(O)O | [CH3] + O=C(O)C[CH]OP(=O)(O)O | 381 |
| cyclopropyl | CC(CC1CC1)OP(=O)(O)O | [CH3] + O=P(O)(O)O[CH]CC1CC1 | 383 |
| cyano | CC(CC#N)OP(=O)(O)O | [CH3] + N#CC[CH]OP(=O)(O)O | 388 |

| substituent | molecule | product | bond dissociation enthalpy (kJ/mol) |
| --- | --- | --- | --- |
| acetamido | CC(=O)Nc1cccc(OCN)c1 | CC(=O)Nc1[c]c(OCN)ccc1 + [H] | 461 |
| cyclopropyl | NCOc1cccc(C2CC2)c1 | NCOc1[c]c(C2CC2)ccc1 + [H] | 461 |
| tert-butyl | CC(C)(C)c1cccc(OCN)c1 | CC(C)(C)c1[c]c(OCN)ccc1 + [H] | 461 |
| dimethylamino | CN(C)c1cccc(OCN)c1 | CN(C)c1[c]c(OCN)ccc1 + [H] | 462 |
| isopropyl | CC(C)c1cccc(OCN)c1 | CC(C)c1[c]c(OCN)ccc1 + [H] | 464 |
| acetoxy | CC(=O)Oc1cccc(OCN)c1 | CC(=O)Oc1[c]c(OCN)ccc1 + [H] | 465 |
| vinyl | C=Cc1cccc(OCN)c1 | C=Cc1[c]c(OCN)ccc1 + [H] | 465 |
| benzyl | NCOc1cccc(Cc2ccccc2)c1 | NCOc1[c]c(Cc2ccccc2)ccc1 + [H] | 466 |
| methylthio | CSc1cccc(OCN)c1 | CSc1[c]c(OCN)ccc1 + [H] | 466 |
| phenyl | NCOc1cccc(-c2ccccc2)c1 | NCOc1[c]c(-c2ccccc2)ccc1 + [H] | 466 |
| ethyl | CCc1cccc(OCN)c1 | CCc1[c]c(OCN)ccc1 + [H] | 466 |
| methyl | Cc1cccc(OCN)c1 | Cc1[c]c(OCN)ccc1 + [H] | 467 |
| H | NCOc1ccccc1 | NCOc1[c]cccc1 + [H] | 467 |
| carbamoyl | NCOc1cccc(C(N)=O)c1 | NCOc1[c]c(C(N)=O)ccc1 + [H] | 467 |
| acetyl | CC(=O)c1cccc(OCN)c1 | CC(=O)c1[c]c(OCN)ccc1 + [H] | 467 |
| aminomethyl | NCOc1cccc(CN)c1 | NCOc1[c]c(CN)ccc1 + [H] | 468 |
| hydroxymethyl | NCOc1cccc(CO)c1 | NCOc1[c]c(CO)ccc1 + [H] | 469 |
| amino | NCOc1cccc(N)c1 | NCOc1[c]c(N)ccc1 + [H] | 471 |
| mercapto | NCOc1cccc(S)c1 | NCOc1[c]c(S)ccc1 + [H] | 471 |
| carboxy | NCOc1cccc(C(=O)O)c1 | NCOc1[c]c(C(=O)O)ccc1 + [H] | 472 |
| methoxy | COc1cccc(OCN)c1 | COc1[c]c(OCN)ccc1 + [H] | 472 |
| bromo | NCOc1cccc(Br)c1 | NCOc1[c]c(Br)ccc1 + [H] | 472 |
| ethynyl | C#Cc1cccc(OCN)c1 | C#Cc1[c]c(OCN)ccc1 + [H] | 472 |
| methylsulfonyl | CS(=O)(=O)c1cccc(OCN)c1 | CS(=O)(=O)c1[c]c(OCN)ccc1 + [H] | 472 |
| chloro | NCOc1cccc(Cl)c1 | NCOc1[c]c(Cl)ccc1 + [H] | 475 |
| methoxycarbonyl | COC(=O)c1cccc(OCN)c1 | COC(=O)c1[c]c(OCN)ccc1 + [H] | 475 |
| cyano | N#Cc1cccc(OCN)c1 | N#Cc1[c]c(OCN)ccc1 + [H] | 475 |
| hydroxy | NCOc1cccc(O)c1 | NCOc1[c]c(O)ccc1 + [H] | 476 |
| formyl | NCOc1cccc(C=O)c1 | NCOc1[c]c(C=O)ccc1 + [H] | 476 |
| trifluoromethyl | NCOc1cccc(C(F)(F)F)c1 | NCOc1[c]c(C(F)(F)F)ccc1 + [H] | 476 |
| nitro | NCOc1cccc([N+](=O)[O-])c1 | NCOc1[c]c([N+](=O)[O-])ccc1 + [H] | 478 |
| fluoro | NCOc1cccc(F)c1 | NCOc1[c]c(F)ccc1 + [H] | 479 |